Geometry, calculated (isolated molecules, Å, at the energy minimum)

25
C10H10O5
C -0.708 2.594 -1.466
H -2.394 3.629 -2.549
C -0.785 1.628 -0.518
C 0.519 -2.547 1.390
O 1.987 0.122 -1.097
H 0.374 -0.762 -2.040
H 2.240 -2.873 2.589
O 0.697 -1.212 1.268
H -0.917 -0.979 -0.011
H 1.433 -1.856 -1.118
H 0.196 3.039 -1.842
O 2.291 2.132 -0.159
C -2.846 2.105 -1.071
O -0.081 -3.204 0.580
H 0.779 -2.528 3.502
C -2.060 2.906 -1.827
O -2.087 1.313 -0.263
C 0.235 0.880 0.272
C 1.169 -3.061 2.637
H 0.210 1.168 1.322
H 0.979 -4.123 2.731
C 1.614 1.161 -0.315
H -3.908 1.976 -0.987
C 0.103 -0.626 0.102
C 0.959 -0.881 -1.129

Structure: CC(=O)O[C@@H]1COC(=O)[C@H]1c1ccco1

15
C3H9N3
H -1.717 1.100 1.925
H 1.627 -1.140 -1.756
C 0.107 -0.236 -0.602
H -0.875 2.482 1.821
N -1.601 1.939 1.373
H 1.828 -3.038 -0.448
H 2.153 -0.542 -0.178
H -1.979 1.002 -0.436
N 0.092 0.880 -0.000
C -1.184 1.591 0.035
H -1.058 2.511 -0.534
H 0.982 -2.411 0.788
N 1.068 -2.414 -0.220
H -0.792 -0.663 -1.064
C 1.350 -1.063 -0.703

Structure: NC/C=N/CN

15
C3H9N3
C -0.433 0.942 -1.134
H 0.443 -1.685 -0.218
H 0.575 1.353 -1.041
H 1.537 -0.377 0.188
N 1.121 -1.812 1.743
N -1.213 1.839 -1.953
H 1.822 -2.492 1.484
H -2.151 1.471 -2.047
H 1.534 -1.228 2.458
H -0.870 -0.309 1.928
C 0.735 -1.009 0.589
H -0.349 -0.012 -1.661
H -1.310 2.725 -1.475
C -0.448 -0.143 0.939
N -0.993 0.736 0.201

Structure: NC/C=N\CN

20
C7H10N2O
C 0.697 -0.341 -0.493
H 1.507 -1.037 -0.610
C -0.836 -1.459 1.263
N -0.564 1.519 -0.748
H 3.398 1.921 -2.414
H 1.355 0.976 -3.085
H -1.689 0.017 2.673
N 2.793 1.537 -1.701
O -1.156 0.660 0.183
C -1.537 -1.041 2.534
H -2.621 -2.734 1.588
H 2.891 2.127 -0.885
H -1.311 -1.605 3.426
H 1.004 2.549 -2.373
C 0.525 0.911 -1.143
H -2.982 -1.096 0.862
C -2.313 -1.710 1.445
C 1.405 1.555 -2.162
C -0.386 -0.436 0.318
H -0.179 -2.313 1.321

Structure: NCc1cc(C2CC2)on1

32
C11H14N2O3S2
H 0.529 -0.921 0.931
C -1.130 -1.239 -0.413
H -3.474 -1.381 -2.832
H 1.132 -2.440 -2.764
O -1.275 2.014 0.281
C 1.539 -0.784 -1.450
H 0.088 -1.046 -2.994
C 0.584 -1.657 -2.239
C 0.950 3.052 1.833
C -0.460 -2.285 -1.317
H -1.709 0.057 -2.038
N 2.896 2.669 3.163
C -0.044 -0.351 0.187
C 0.718 1.691 1.902
S -0.745 0.999 1.139
C -2.188 -0.553 -1.273
H 2.235 -0.259 -2.099
H 0.006 -3.062 -0.708
H -2.828 0.102 -0.685
C -2.998 -1.680 -1.903
H 0.292 3.707 1.285
S -1.829 -3.047 -2.244
H -1.627 -1.755 0.412
O -1.558 0.404 2.155
C 2.569 1.376 3.136
N 1.508 0.834 2.540
H 2.112 -1.375 -0.725
H -3.761 -2.042 -1.217
C 2.080 3.497 2.510
H 2.342 4.546 2.527
H 3.232 0.697 3.654
O 0.813 0.230 -0.754

Structure: O=S(=O)(c1ccncn1)[C@@H]1OCC[C@@H]2SCC[C@@H]21

32
C11H14N2O3S2
S 0.762 -0.042 -1.476
C 1.233 -0.217 1.206
C -0.232 1.665 2.029
H -2.127 1.712 0.988
H 1.303 -2.176 2.145
N -2.693 -1.235 -4.078
C 2.173 -0.644 3.412
H -0.725 2.090 -0.030
H -0.649 1.089 2.856
O 0.927 1.382 -1.578
C -2.197 -0.003 -4.189
H 2.202 -0.393 0.733
O 1.851 -0.917 -1.793
C 0.142 -0.492 0.169
O -1.103 0.093 0.399
C -2.120 -2.021 -3.166
H -2.523 -3.020 -3.064
C -0.636 -0.470 -2.508
C -1.085 1.474 0.795
C 1.197 1.216 1.746
H -0.034 -1.564 0.073
C 1.126 -1.136 2.421
N -1.101 -1.707 -2.369
H -0.744 1.451 -3.471
H -0.240 2.714 2.328
H 0.127 -1.067 2.853
H 1.931 -0.908 4.438
C -1.146 0.452 -3.401
H -2.658 0.639 -4.928
S 2.218 1.176 3.255
H 1.665 1.900 1.039
H 3.156 -1.041 3.169

Structure: O=S(=O)(c1ccncn1)[C@@H]1OCC[C@H]2SCC[C@@H]12